# Calculated enthalpies of isomers (isolated molecules, 298.15 K)

## C5H11NS (±0.3 kcal/mol)

{"isomer": "CC(C)[N@@]1C[C@@H]1S", "relative_enthalpy_kcal_per_mol": 31.6}
{"isomer": "C=CN(C)CSC", "relative_enthalpy_kcal_per_mol": 26.7}
{"isomer": "CSC/C=C/CN", "relative_enthalpy_kcal_per_mol": 21.6}
{"isomer": "CSN1CCCC1", "relative_enthalpy_kcal_per_mol": 20.9}
{"isomer": "CS/C=C\\CCN", "relative_enthalpy_kcal_per_mol": 20.8}
{"isomer": "CCC/C=N/CS", "relative_enthalpy_kcal_per_mol": 17.9}
{"isomer": "C1CCNSCC1", "relative_enthalpy_kcal_per_mol": 15.4}
{"isomer": "CN1CCC[C@@H]1S", "relative_enthalpy_kcal_per_mol": 12.6}
{"isomer": "CS[C@@H]1CCCN1", "relative_enthalpy_kcal_per_mol": 11.8}
{"isomer": "S[C@@H]1CCCNC1", "relative_enthalpy_kcal_per_mol": 5.7}
{"isomer": "NC[C@@H]1CCSC1", "relative_enthalpy_kcal_per_mol": 5.0}
{"isomer": "N[C@@H]1CCCCS1", "relative_enthalpy_kcal_per_mol": 0.0}

## C7H6O2 (±0.4 kcal/mol)

{"isomer": "C#CC[C@@H]1C=C1C(=O)O", "relative_enthalpy_kcal_per_mol": 40.3}
{"isomer": "CC#C[C@@H]1C=C1C(=O)O", "relative_enthalpy_kcal_per_mol": 36.8}
{"isomer": "C#CCC#CC(=O)OC", "relative_enthalpy_kcal_per_mol": 36.0}
{"isomer": "C#CC1=C[C@@H]1CC(=O)O", "relative_enthalpy_kcal_per_mol": 35.6}
{"isomer": "C#CC#CCCC(=O)O", "relative_enthalpy_kcal_per_mol": 13.9}
{"isomer": "CC#CC#CCC(=O)O", "relative_enthalpy_kcal_per_mol": 12.2}
{"isomer": "C#CC1=C[C@@H](C(=O)O)C1", "relative_enthalpy_kcal_per_mol": 11.7}
{"isomer": "C#CC(=C)/C=C/C(=O)O", "relative_enthalpy_kcal_per_mol": 0.0}

## C3H4BF3O3 (±0.5 kcal/mol)

{"isomer": "O=C(O)CBOC(F)(F)F", "relative_enthalpy_kcal_per_mol": 26.7}
{"isomer": "OB(O)[C@@H]1O[C@H]1C(F)(F)F", "relative_enthalpy_kcal_per_mol": 21.6}
{"isomer": "O=C(CC(F)(F)F)B(O)O", "relative_enthalpy_kcal_per_mol": 0.0}

## C6H9N3O2S (±0.5 kcal/mol)

{"isomer": "Cc1nc(N(C)C)c([N+](=O)[O-])s1", "relative_enthalpy_kcal_per_mol": 89.8}
{"isomer": "CN(C/C=N/O)c1cnc(O)s1", "relative_enthalpy_kcal_per_mol": 69.8}
{"isomer": "C=C(c1cnn(C)n1)S(C)(=O)=O", "relative_enthalpy_kcal_per_mol": 57.1}
{"isomer": "NNc1ccc(S(N)(=O)=O)cc1", "relative_enthalpy_kcal_per_mol": 40.7}
{"isomer": "CS(=O)(=O)[C@@](N)(C#N)CCC#N", "relative_enthalpy_kcal_per_mol": 38.6}
{"isomer": "CS(=O)(=O)c1cnc(CN)cn1", "relative_enthalpy_kcal_per_mol": 38.0}
{"isomer": "CC(=O)Nc1cc([S@@](C)=O)[nH]n1", "relative_enthalpy_kcal_per_mol": 35.4}
{"isomer": "CS(=O)(=O)c1cnc(CN)nc1", "relative_enthalpy_kcal_per_mol": 32.8}
{"isomer": "CC(C)(C)OC(=O)c1nnsn1", "relative_enthalpy_kcal_per_mol": 30.5}
{"isomer": "CNc1cc(S(N)(=O)=O)ccn1", "relative_enthalpy_kcal_per_mol": 22.4}
{"isomer": "COC(=O)CNc1csnc1N", "relative_enthalpy_kcal_per_mol": 17.3}
{"isomer": "CC(C)Nc1nsnc1C(=O)O", "relative_enthalpy_kcal_per_mol": 0.0}

## C8H13NO (±0.2 kcal/mol)

{"isomer": "C=C[C@@H]1CC[C@H](CN)C1=O", "relative_enthalpy_kcal_per_mol": 1.2}
{"isomer": "C=C[C@@H]1CC[C@@H](CN)C1=O", "relative_enthalpy_kcal_per_mol": 0.0}

## C9H15NO2S (±0.6 kcal/mol)

{"isomer": "CN(C)[C@H]1C=C[C@H](S(C)(=O)=O)C=C1", "relative_enthalpy_kcal_per_mol": 10.7}
{"isomer": "C=C[C@@H](S/C=C/N(C)C)C(=O)OC", "relative_enthalpy_kcal_per_mol": 8.7}
{"isomer": "C=C[C@@H](C[C@H](C=C)[S@@](C)=O)C(N)=O", "relative_enthalpy_kcal_per_mol": 1.0}
{"isomer": "C=C[C@@H](COC)S/C=C\\NC(C)=O", "relative_enthalpy_kcal_per_mol": 0.8}
{"isomer": "C=C[C@@H](NC(C)=O)OC/C=C/SC", "relative_enthalpy_kcal_per_mol": 0.0}

## C10H12BN3O2 (±0.7 kcal/mol)

{"isomer": "C#C[C@@H]1CN[C@@](C#CCN)(B(O)OC#N)C1", "relative_enthalpy_kcal_per_mol": 77.3}
{"isomer": "N#Cn1ncc2c1[C@@H](B(O)O)[C@H]1CCC[C@@H]21", "relative_enthalpy_kcal_per_mol": 0.0}

## C8H10O2Si (±0.5 kcal/mol)

{"isomer": "O=C[C@@H](/C=C/[SiH3])c1ccco1", "relative_enthalpy_kcal_per_mol": 60.6}
{"isomer": "[SiH3][C@@H]1O[C@@H]1Oc1ccccc1", "relative_enthalpy_kcal_per_mol": 59.6}
{"isomer": "CC#CCO[SiH2]c1ccco1", "relative_enthalpy_kcal_per_mol": 53.0}
{"isomer": "CC(=O)Oc1cccc([SiH3])c1", "relative_enthalpy_kcal_per_mol": 17.4}
{"isomer": "CC(=O)Oc1ccc([SiH3])cc1", "relative_enthalpy_kcal_per_mol": 17.4}
{"isomer": "O=C(C[SiH3])Oc1ccccc1", "relative_enthalpy_kcal_per_mol": 17.1}
{"isomer": "COC(=O)c1cccc([SiH3])c1", "relative_enthalpy_kcal_per_mol": 17.0}
{"isomer": "O=C(O)Cc1cccc([SiH3])c1", "relative_enthalpy_kcal_per_mol": 8.7}
{"isomer": "O=C(O)[C@@H]([SiH3])c1ccccc1", "relative_enthalpy_kcal_per_mol": 7.8}
{"isomer": "O=C(O)[SiH2]Cc1ccccc1", "relative_enthalpy_kcal_per_mol": 6.6}
{"isomer": "O=C(O)c1cccc(C[SiH3])c1", "relative_enthalpy_kcal_per_mol": 4.0}
{"isomer": "O=C(O)C[SiH2]c1ccccc1", "relative_enthalpy_kcal_per_mol": 0.0}